Conformers (computed, gas phase, atoms numbered as in the SMILES, hydrogens last, ±0.4 kJ/mol)

**O=Cc1nnc(C/C=N/OC(F)(F)F)c(C=O)n1**

| conformer | shape | energy above the lowest (kJ/mol) |
| --- | --- | --- |
| 1 | O1-C2-C3-N4 180°; N5-C6-C7-C8 110°; C6-C7-C8-N9 -5°; C8-N9-O10-C11 -179°; N9-O10-C11-F12 -180° | 0.00 |
| 2 | O1-C2-C3-N4 -1°; N5-C6-C7-C8 -110°; C6-C7-C8-N9 4°; C8-N9-O10-C11 179°; N9-O10-C11-F12 61° | 5.57 |
| 3 | O1-C2-C3-N4 180°; N5-C6-C7-C8 1°; C6-C7-C8-N9 120°; C8-N9-O10-C11 177°; N9-O10-C11-F12 -180° | 6.68 |
| 4 | O1-C2-C3-N4 -180°; N5-C6-C7-C8 -104°; C6-C7-C8-N9 113°; C8-N9-O10-C11 -180°; N9-O10-C11-F12 180° | 7.69 |
| 5 | O1-C2-C3-N4 -180°; N5-C6-C7-C8 -103°; C6-C7-C8-N9 117°; C8-N9-O10-C11 -178°; N9-O10-C11-F12 180° | 7.73 |

**O=Cc1nnc(C/C=N\OC(F)(F)F)c(C=O)n1**

| conformer | shape | energy above the lowest (kJ/mol) |
| --- | --- | --- |
| 1 | O1-C2-C3-N4 -180°; N5-C6-C7-C8 -125°; C6-C7-C8-N9 54°; C8-N9-O10-C11 -179°; N9-O10-C11-F12 61° | 0.00 |
| 2 | O1-C2-C3-N4 179°; N5-C6-C7-C8 125°; C6-C7-C8-N9 -54°; C8-N9-O10-C11 -180°; N9-O10-C11-F12 -179° | 0.04 |
| 3 | O1-C2-C3-N4 179°; N5-C6-C7-C8 -109°; C6-C7-C8-N9 175°; C8-N9-O10-C11 -179°; N9-O10-C11-F12 180° | 4.03 |
| 4 | O1-C2-C3-N4 179°; N5-C6-C7-C8 3°; C6-C7-C8-N9 107°; C8-N9-O10-C11 179°; N9-O10-C11-F12 61° | 5.16 |

**O=Cc1nnc(NCN2[C@@H](CO)C[C@@H]3CCC[C@@]32SC(F)(F)F)s1**

| conformer | shape | energy above the lowest (kJ/mol) |
| --- | --- | --- |
| 1 | O1-C2-C3-N4 180°; N5-C6-N7-C8 -13°; C6-N7-C8-N9 175°; N7-C8-N9-C10 -93°; N9-C10-C11-O12 177° | 0.00 |
| 2 | O1-C2-C3-N4 -180°; N5-C6-N7-C8 9°; C6-N7-C8-N9 96°; N7-C8-N9-C10 -77°; N9-C10-C11-O12 58° | 1.07 |
| 3 | O1-C2-C3-N4 178°; N5-C6-N7-C8 -140°; C6-N7-C8-N9 116°; N7-C8-N9-C10 -85°; N9-C10-C11-O12 55°; hydrogen bond O12-H···N5 2.19 Å | 1.74 |
| 4 | O1-C2-C3-N4 -180°; N5-C6-N7-C8 162°; C6-N7-C8-N9 171°; N7-C8-N9-C10 -89°; N9-C10-C11-O12 179° | 6.20 |
| 5 | O1-C2-C3-N4 -179°; N5-C6-N7-C8 -6°; C6-N7-C8-N9 -66°; N7-C8-N9-C10 -72°; N9-C10-C11-O12 48°; hydrogen bond O12-H···N9 2.22 Å | 9.13 |

**O=Cc1nnc(NCN2[C@@H](CO)C[C@H]3CCC[C@@]32SC(F)(F)F)s1**

| conformer | shape | energy above the lowest (kJ/mol) |
| --- | --- | --- |
| 1 | O1-C2-C3-N4 179°; N5-C6-N7-C8 -16°; C6-N7-C8-N9 -64°; N7-C8-N9-C10 150°; N9-C10-C11-O12 68° | 0.00 |
| 2 | O1-C2-C3-N4 -179°; N5-C6-N7-C8 -7°; C6-N7-C8-N9 -152°; N7-C8-N9-C10 -75°; N9-C10-C11-O12 49°; hydrogen bond N7-H···O12 1.92 Å | 2.17 |
| 3 | O1-C2-C3-N4 179°; N5-C6-N7-C8 -16°; C6-N7-C8-N9 -66°; N7-C8-N9-C10 156°; N9-C10-C11-O12 -72° | 2.19 |
| 4 | O1-C2-C3-N4 180°; N5-C6-N7-C8 -11°; C6-N7-C8-N9 158°; N7-C8-N9-C10 -84°; N9-C10-C11-O12 177° | 16.48 |
| 5 | O1-C2-C3-N4 -180°; N5-C6-N7-C8 164°; C6-N7-C8-N9 165°; N7-C8-N9-C10 -69°; N9-C10-C11-O12 -178° | 17.84 |